## Bond lengths and angles (computed, gas phase, atoms numbered as in the SMILES, hydrogens last)

### CC(=O)O[C@@H](C#N)Cc1ccc(C#N)cc1

bond     length (Å)
C1-C2    1.495
C2=O3    1.202
C2-O4    1.358
O4-C5    1.430
C5-C6    1.468
C6#N7    1.155
C5-C8    1.531
C8-C9    1.503
C9:C10   1.396
C10:C11  1.386
C11:C12  1.396
C12-C13  1.435
C13#N14  1.158
C12:C15  1.395
C15:C16  1.388
C16:C9   1.394
C1-H17   1.084
C1-H18   1.087
C1-H19   1.088
C5-H20   1.090
C8-H21   1.089
C8-H22   1.089
C10-H23  1.082
C11-H24  1.080
C15-H25  1.080
C16-H26  1.081

angle        value (degrees)
C1-C2-O3     126.4
C1-C2-O4     110.7
O3-C2-O4     122.9
C2-O4-C5     114.4
O4-C5-C6     106.4
O4-C5-C8     111.0
C6-C5-C8     111.1
C5-C6-N7     177.5
C5-C8-C9     111.1
C8-C9-C10    119.7
C8-C9-C16    121.0
C10-C9-C16   119.2
C9-C10-C11   120.7
C10-C11-C12  119.5

### CC(=O)O[C@@H](C)C(C)C

bond    length (Å)
C1-C2   1.500
C2=O3   1.205
C2-O4   1.344
O4-C5   1.448
C5-C6   1.514
C5-C7   1.522
C7-C8   1.524
C7-C9   1.525
C1-H10  1.088
C1-H11  1.088
C1-H12  1.084
C5-H13  1.091
C6-H14  1.090
C6-H15  1.088
C6-H16  1.088
C7-H17  1.094
C8-H18  1.090
C8-H19  1.092
C8-H20  1.088
C9-H21  1.089
C9-H22  1.088
C9-H23  1.092

angle     value (degrees)
C1-C2-O3  125.1
C1-C2-O4  110.8
O3-C2-O4  124.1
C2-O4-C5  116.5
O4-C5-C6  108.3
O4-C5-C7  106.2
C6-C5-C7  114.8
C5-C7-C8  110.7
C5-C7-C9  110.6
C8-C7-C9  110.1

### CC(=O)O[C@@H](C)C(F)F

bond    length (Å)
C1-C2   1.497
C2=O3   1.204
C2-O4   1.351
O4-C5   1.435
C5-C6   1.509
C5-C7   1.517
C7-F8   1.358
C7-F9   1.357
C1-H10  1.088
C1-H11  1.084
C1-H12  1.087
C5-H13  1.089
C6-H14  1.087
C6-H15  1.087
C6-H16  1.087
C7-H17  1.087

angle     value (degrees)
C1-C2-O3  125.9
C1-C2-O4  110.8
O3-C2-O4  123.4
C2-O4-C5  116.1
O4-C5-C6  107.5
O4-C5-C7  108.6
C6-C5-C7  112.7
C5-C7-F8  108.6
C5-C7-F9  110.4
F8-C7-F9  107.4

### CC(=O)O[C@@H](C)C(N)=O

bond    length (Å)
C1-C2   1.498
C2=O3   1.209
C2-O4   1.341
O4-C5   1.448
C5-C6   1.504
C5-C7   1.534
C7-N8   1.353
C7=O9   1.215
C1-H10  1.087
C1-H11  1.084
C1-H12  1.088
C5-H13  1.089
C6-H14  1.088
C6-H15  1.086
C6-H16  1.088
N8-H17  1.004
N8-H18  1.006

angle     value (degrees)
C1-C2-O3  125.1
C1-C2-O4  111.0
O3-C2-O4  123.9
C2-O4-C5  117.5
O4-C5-C6  107.0
O4-C5-C7  108.7
C6-C5-C7  111.7
C5-C7-N8  114.3
C5-C7-O9  121.9
N8-C7-O9  123.8

### CC(=O)O[C@@H](C)C1CCC1

bond     length (Å)
C1-C2    1.500
C2=O3    1.205
C2-O4    1.344
O4-C5    1.447
C5-C6    1.513
C5-C7    1.504
C7-C8    1.546
C8-C9    1.545
C9-C10   1.545
C10-C7   1.544
C1-H11   1.088
C1-H12   1.084
C1-H13   1.088
C5-H14   1.091
C6-H15   1.087
C6-H16   1.090
C6-H17   1.090
C7-H18   1.092
C8-H19   1.091
C8-H20   1.087
C9-H21   1.087
C9-H22   1.089
C10-H23  1.087
C10-H24  1.091

angle      value (degrees)
C1-C2-O3   125.3
C1-C2-O4   110.8
O3-C2-O4   124.0
C2-O4-C5   116.4
O4-C5-C6   109.9
O4-C5-C7   105.9
C6-C5-C7   113.0
C5-C7-C8   117.5
C5-C7-C10  118.7
C8-C7-C10  88.3
C7-C8-C9   88.2
C8-C9-C10  88.3
C9-C10-C7  88.3

### CC(=O)O[C@@H](C)[C@@H]1CO1

bond    length (Å)
C1-C2   1.499
C2=O3   1.204
C2-O4   1.347
O4-C5   1.442
C5-C6   1.514
C5-C7   1.495
C7-C8   1.460
C8-O9   1.429
O9-C7   1.425
C1-H10  1.088
C1-H11  1.084
C1-H12  1.088
C5-H13  1.089
C6-H14  1.089
C6-H15  1.087
C6-H16  1.089
C7-H17  1.085
C8-H18  1.082
C8-H19  1.083

angle     value (degrees)
C1-C2-O3  125.5
C1-C2-O4  110.8
O3-C2-O4  123.7
C2-O4-C5  115.8
O4-C5-C6  109.8
O4-C5-C7  105.8
C6-C5-C7  112.1
C5-C7-C8  120.1
C5-C7-O9  116.4
C8-C7-O9  59.4
C7-C8-O9  59.1
C8-O9-C7  61.5